Isomers (calculated, gas phase, 298.15 K)

C14H20N2O2 (±1.2 kJ/mol)

isomer: relative enthalpy (kJ/mol)
C[C@@H](O[C@H]1CCCC[C@H]1C(N)=O)c1ccccn1: 0.0
C[C@@H](O[C@@H]1CCCC[C@H]1C(N)=O)c1ccccn1: 4.4
C[C@@H](O[C@@H]1CCCC[C@@H]1C(N)=O)c1ccccn1: 5.2
C[C@@H](O[C@H]1CCCC[C@@H]1C(N)=O)c1ccccn1: 12.8

C8H8FNO2 (±0.9 kJ/mol)

CC#C[C@@H]1C(=O)NC(=O)[C@H]1CF: 0.0
CC#C[C@@H]1C(=O)NC(=O)[C@@H]1CF: 5.6

C13H21NO4 (±1.2 kJ/mol)

C=C[C@@]1(C(=O)OC)C[C@@H]2OC[C@H](CCNO)C[C@@H]21: 0.0
C=C[C@@]1(C(=O)OC)C[C@@H]2OC[C@@H](CCNO)C[C@@H]21: 3.6
C=C[C@@]1(C(=O)OC)C[C@H]2OC[C@@H](CCNO)C[C@H]21: 5.6
C=C[C@@]1(C(=O)OC)C[C@@H]2OC[C@H](CCNO)C[C@H]21: 37.1

C4H6BNO3 (±0.8 kJ/mol)

N#C/C=C(\O)CB(O)O: 0.0
N#C/C=C(/O)CB(O)O: 8.7

C6H6F3N3O2 (±3 kJ/mol)

CC(=O)Nc1n[nH]cc1OC(F)(F)F: 0.0
COC(=O)c1c(F)nn(C(F)F)c1N: 17.9
C=Cc1n[nH]c(OCOC(F)(F)F)n1: 58.2

C9H14N2S (±2 kJ/mol)

c1ncc(SC2CCCCC2)[nH]1: 0.0
C=C(c1nsc(CC)n1)C(C)C: 28.3
c1c[nH]c(CCN2CCSC2)c1: 71.3
CN(C)CSCc1ccncc1: 84.6
CC(C)(C)CSc1cccnn1: 107.2

C14H14N2O4 (±1.3 kJ/mol)

O[C@@H](c1onc2c1CCO2)[C@@H]1COc2cccnc2C1: 0.0
O[C@@H](c1onc2c1CCO2)[C@H]1COc2cccnc2C1: 3.2

C12H16 (±0.9 kJ/mol)

CC(C)(C)/C=C/c1ccccc1: 0.0
CC(C)(C)/C=C\c1ccccc1: 23.5